Computed bonds broken and formed (isolated molecules, 298.15 K, bond dissociation enthalpies in kJ/mol, ±2 kJ/mol)

C=CC(=O)Cc1ccccc1 + ClCl → C=CC(=O)C(Cl)c1ccccc1 + Cl: ΔH -112.9 kJ/mol
  broken: C-H in C=CC(=O)Cc1ccccc1 351.9, Cl-Cl in ClCl 242.0
  formed: C-Cl in C=CC(=O)C(Cl)c1ccccc1 275.7, H-Cl in Cl 431.1